Bond strengths (computed, isolated molecules, 298.15 K, some bonds left out, ±0.6 kcal/mol)

O=[N+]([O-])c1ccc(-c2ncccc2B(O)O)cc1

bond,radicals formed,bond dissociation enthalpy (kcal/mol)
B-O,O=[N+]([O-])c1ccc(-c2ncccc2[B]O)cc1 + hydroxyl radical ([OH]),149.6
C-H,O=[N+]([O-])c1[c]cc(-c2ncccc2B(O)O)cc1 + hydrogen atom ([H]),115.7
O-H,[O]B(O)c1cccnc1-c1ccc([N+](=O)[O-])cc1 + hydrogen atom ([H]),115.2
C-B,O=[N+]([O-])c1ccc(-c2[c]cccn2)cc1 + O[B]O,115.0
C-H,O=[N+]([O-])c1ccc(-c2nc[c]cc2B(O)O)cc1 + hydrogen atom ([H]),113.6
C-H,O=[N+]([O-])c1c[c]c(-c2ncccc2B(O)O)cc1 + hydrogen atom ([H]),113.2
C-H,O=[N+]([O-])c1ccc(-c2ncc[c]c2B(O)O)cc1 + hydrogen atom ([H]),112.3
C-C,O=[N+]([O-])c1cc[c]cc1 + OB(O)c1[c]nccc1,110.7
C-H,O=[N+]([O-])c1ccc(-c2n[c]ccc2B(O)O)cc1 + hydrogen atom ([H]),107.3

C#Cc1ccc2cccc(C3CC3)c2c1

bond,radicals formed,bond dissociation enthalpy (kcal/mol)
C-C,[C]#C + [c]1ccc2cccc(C3CC3)c2c1,140.0
C-H,[C]#Cc1ccc2cccc(C3CC3)c2c1 + hydrogen atom ([H]),129.6
C-H,C#Cc1[c]cc2cccc(C3CC3)c2c1 + hydrogen atom ([H]),114.0
C-H,C#Cc1[c]c2c(C3CC3)cccc2cc1 + hydrogen atom ([H]),113.9
C-H,C#Cc1ccc2[c]ccc(C3CC3)c2c1 + hydrogen atom ([H]),113.3
C-H,C#Cc1c[c]c2cccc(C3CC3)c2c1 + hydrogen atom ([H]),113.1
C-C,C#Cc1ccc2ccc[c]c2c1 + [CH]1CC1,112.7
C-H,C#Cc1ccc2cc[c]c(C3CC3)c2c1 + hydrogen atom ([H]),112.7
C-H,C#Cc1ccc2c[c]cc(C3CC3)c2c1 + hydrogen atom ([H]),112.7
C-H,C#Cc1ccc2cccc(C3[CH]C3)c2c1 + hydrogen atom ([H]),109.0
C-H,C#Cc1ccc2cccc([C]3CC3)c2c1 + hydrogen atom ([H]),95.1

OB(O)C1CCC(Cl)(OC2CCCCN2)S1

bond,radicals formed,bond dissociation enthalpy (kcal/mol)
B-O,hydroxyl radical ([OH]) + O[B]C1CCC(Cl)(OC2CCCCN2)S1,151.2
O-H,[O]B(O)C1CCC(Cl)(OC2CCCCN2)S1 + hydrogen atom ([H]),114.4
C-H,OB(O)C1CCC(Cl)(OC2[CH]CCCN2)S1 + hydrogen atom ([H]),100.3
C-H,OB(O)C1CCC(Cl)(OC2CC[CH]CN2)S1 + hydrogen atom ([H]),99.7
C-H,OB(O)C1C[CH]C(Cl)(OC2CCCCN2)S1 + hydrogen atom ([H]),99.5
C-H,OB(O)C1CCC(Cl)(OC2C[CH]CCN2)S1 + hydrogen atom ([H]),98.7
C-H,OB(O)C1[CH]CC(Cl)(OC2CCCCN2)S1 + hydrogen atom ([H]),97.3
N-H,OB(O)C1CCC(Cl)(OC2CCCC[N]2)S1 + hydrogen atom ([H]),94.6
C-B,O[B]O + ClC1(OC2CCCCN2)CC[CH]S1,92.6
C-H,OB(O)C1CCC(Cl)(O[C]2CCCCN2)S1 + hydrogen atom ([H]),92.4
C-H,OB(O)C1CCC(Cl)(OC2CCC[CH]N2)S1 + hydrogen atom ([H]),88.3
C-H,OB(O)[C]1CCC(Cl)(OC2CCCCN2)S1 + hydrogen atom ([H]),84.2
C-O,OB(O)C1CC[C](Cl)S1 + [O]C1CCCCN1,79.3
C-Cl,OB(O)C1CC[C](OC2CCCCN2)S1 + chlorine atom ([Cl]),79.0
C-O,[O]C1(Cl)CCC(B(O)O)S1 + [CH]1CCCCN1,75.8

CC(=O)OCC(=O)Nc1cccc(C#N)c1

bond,radicals formed,bond dissociation enthalpy (kcal/mol)
C-C,CC(=O)OCC(=O)Nc1c[c]ccc1 + [C]#N,133.5
C-H,CC(=O)OCC(=O)Nc1cc[c]c(C#N)c1 + hydrogen atom ([H]),115.2
C-H,CC(=O)OCC(=O)Nc1[c]c(C#N)ccc1 + hydrogen atom ([H]),115.1
C-H,CC(=O)OCC(=O)Nc1[c]ccc(C#N)c1 + hydrogen atom ([H]),114.0
C-H,CC(=O)OCC(=O)Nc1c[c]cc(C#N)c1 + hydrogen atom ([H]),113.3
C-N,CC(=O)OCC([NH])=O + N#Cc1c[c]ccc1,112.1
N-H,CC(=O)OCC(=O)[N]c1cccc(C#N)c1 + hydrogen atom ([H]),101.7
C-H,[CH2]C(=O)OCC(=O)Nc1cccc(C#N)c1 + hydrogen atom ([H]),98.6
C-O,acetyl radical (C[C]=O) + N#Cc1cccc(NC(=O)C[O])c1,98.2
C-C,methyl radical ([CH3]) + N#Cc1cccc(NC(=O)CO[C]=O)c1,95.9
C-H,CC(=O)O[CH]C(=O)Nc1cccc(C#N)c1 + hydrogen atom ([H]),92.3
C-C,[CH2]OC(C)=O + N#Cc1cccc(N[C]=O)c1,87.0
C-N,CC(=O)OC[C]=O + N#Cc1cccc([NH])c1,86.4
C-O,CC([O])=O + [CH2]C(=O)Nc1cccc(C#N)c1,84.1

CN(C)CNC(=O)CN

bond,radicals formed,bond dissociation enthalpy (kcal/mol)
N-H,CN(C)C[N]C(=O)CN + hydrogen atom ([H]),108.8
N-H,CN(C)CNC(=O)C[NH] + hydrogen atom ([H]),99.6
C-N,CN(C)C[NH] + NC[C]=O,98.2
C-H,CN(C)[CH]NC(=O)CN + hydrogen atom ([H]),92.6
C-H,[CH2]N(C)CNC(=O)CN + hydrogen atom ([H]),92.1
C-N,[CH2]N(C)C + [NH]C(=O)CN,91.9
C-N,[CH2]C(=O)NCN(C)C + amino radical ([NH2]),84.4
C-H,CN(C)CNC(=O)[CH]N + hydrogen atom ([H]),83.5
C-C,CN(C)CN[C]=O + [CH2]N,82.0
C-N,methyl radical ([CH3]) + C[N]CNC(=O)CN,80.0
C-N,C[N]C + [CH2]NC(=O)CN,75.3

OCc1coc(Cc2ccccc2)n1

bond,radicals formed,bond dissociation enthalpy (kcal/mol)
C-H,OCc1[c]oc(Cc2ccccc2)n1 + hydrogen atom ([H]),121.5
C-H,OCc1coc(Cc2cc[c]cc2)n1 + hydrogen atom ([H]),113.0
C-H,OCc1coc(Cc2[c]cccc2)n1 + hydrogen atom ([H]),112.9
C-H,OCc1coc(Cc2c[c]ccc2)n1 + hydrogen atom ([H]),112.7
C-C,[CH2]O + [c]1coc(Cc2ccccc2)n1,107.4
O-H,[O]Cc1coc(Cc2ccccc2)n1 + hydrogen atom ([H]),106.0
C-C,OCc1co[c]n1 + benzyl radical ([CH2]c1ccccc1),100.3
C-C,[CH2]c1nc(CO)co1 + phenyl radical ([c]1ccccc1),90.6
C-H,O[CH]c1coc(Cc2ccccc2)n1 + hydrogen atom ([H]),83.2
C-O,hydroxyl radical ([OH]) + [CH2]c1coc(Cc2ccccc2)n1,82.6
C-H,OCc1coc([CH]c2ccccc2)n1 + hydrogen atom ([H]),80.9